## Geometry, computed (gas phase, Å, at the energy minimum)

25
C12H11ClO
C 0.41 0.13 1.35
C -0.08 -1.05 0.56
Cl -1.59 -4.51 -1.91
H -0.98 3.20 0.42
C -1.05 -3.26 0.42
O 0.45 -0.23 2.73
C -0.05 -0.99 -0.84
H 1.40 3.83 0.17
H -0.61 -2.24 2.26
C 1.12 2.81 -0.12
H -0.49 -2.01 -2.68
C 0.95 2.65 -2.78
H 1.92 2.16 0.23
H -1.44 -4.15 0.90
H 0.33 -0.11 -1.33
H 1.42 0.37 1.01
C -1.01 -3.18 -0.96
H -1.49 1.17 1.54
H 0.87 2.59 -3.83
C -0.49 1.31 1.15
C -0.58 -2.19 1.18
C 1.04 2.73 -1.58
C -0.51 -2.05 -1.60
C -0.20 2.45 0.52
H 0.67 0.56 3.23

Structure: C#CC/C=C\[C@@H](O)c1ccc(Cl)cc1

25
C12H12O
O -1.83 0.52 -0.17
C 1.32 -0.69 1.31
H -2.05 0.94 -1.01
H 2.01 -0.62 0.48
H -0.39 -1.79 -1.10
H 1.07 0.97 -3.96
C -0.90 -0.40 2.19
C 0.31 -0.43 -2.52
H -1.17 -0.98 4.24
H -1.93 -0.10 2.05
H 1.39 1.44 -2.31
C -0.55 1.85 -2.98
H -2.41 3.15 -2.99
C -0.47 -0.90 3.42
C 0.64 0.99 -2.96
C -0.01 -0.30 1.13
C -0.15 -0.75 -1.31
H 0.11 1.16 -0.40
H 1.18 -1.67 4.55
C 0.85 -1.29 3.60
H 0.45 -1.20 -3.26
C -0.44 0.24 -0.21
H 2.78 -1.48 2.66
C -1.54 2.53 -2.98
C 1.75 -1.18 2.53

Structure: C#CC/C=C\[C@@H](O)c1ccccc1

26
C9H16O
H 1.65 0.94 -0.99
H 0.02 1.73 -2.75
H -2.11 -3.37 0.37
H -1.22 2.89 -2.28
C 0.28 -0.91 0.19
H 2.46 1.30 1.21
H -0.43 4.49 -0.71
C 0.39 -3.05 1.45
H 1.09 -2.63 2.17
H 0.84 4.02 0.56
C 1.11 1.43 -0.17
H -1.26 1.24 -1.65
H 0.98 -3.52 0.65
H -0.19 -3.83 1.94
C -1.52 -2.59 -0.11
C 0.28 0.38 0.53
C 0.21 3.74 -0.27
H -0.99 -3.04 -0.96
C -0.53 -1.97 0.87
H -2.20 -1.84 -0.51
C -0.61 2.07 -1.92
H -1.09 -1.51 1.69
H -0.32 0.74 1.36
C 0.23 2.50 -0.76
H 0.90 -1.23 -0.64
O 2.03 2.02 0.74

Structure: C=C(C)[C@@H](O)/C=C/C(C)C

26
C9H16O
C 3.25 1.16 1.16
H 1.76 -1.18 -0.91
C -2.42 -1.12 0.48
H -2.59 -2.15 0.19
C -2.46 -0.35 -1.92
H 1.68 0.48 3.13
H -0.41 -2.09 -1.18
C 1.96 0.84 1.04
H 1.71 1.26 -2.13
H -2.63 -1.36 -2.28
H 3.83 1.44 0.29
H 0.72 -0.57 2.08
C 1.26 0.85 -0.29
C 1.11 0.44 2.21
H 0.25 1.11 2.31
H -1.48 0.65 -0.29
H -1.94 0.21 -2.69
O 2.10 1.44 -1.27
H 0.35 1.45 -0.18
H -3.44 0.11 -1.75
C -0.33 -1.06 -0.86
C 0.90 -0.55 -0.71
H -3.39 -0.65 0.64
H 3.74 1.14 2.12
C -1.65 -0.38 -0.62
H -1.87 -1.11 1.41

Structure: C=C(C)[C@@H](O)/C=C\C(C)C

20
C7H9F3O
H 1.22 -0.72 -1.53
H 0.74 2.16 0.90
H -0.22 3.09 -0.26
H 0.49 -1.38 1.84
H 0.28 2.60 -2.57
H 0.92 0.93 -3.04
C 0.57 1.60 -2.27
H -1.13 -1.07 -0.75
C -0.00 2.09 0.11
F -2.50 -2.32 0.75
C 0.88 -0.20 -0.62
C 0.48 1.20 -1.00
C -1.52 -2.22 1.65
F -2.04 -1.62 2.74
O 1.91 -0.21 0.36
C -0.34 -1.48 1.15
F -1.20 -3.47 2.02
C -0.29 -0.96 -0.07
H 2.65 0.29 -0.00
H -0.91 1.68 0.56

Structure: C=C(C)[C@@H](O)/C=C/C(F)(F)F

20
C7H9F3O
H -1.13 -0.48 0.40
H -2.23 1.45 -0.16
C -0.07 -0.25 -2.07
C -0.62 0.48 0.31
H 0.39 -0.04 -3.02
O -1.54 1.54 0.51
C -0.01 0.63 -1.06
H 0.83 -1.55 1.60
H 2.14 -0.51 2.17
C 0.46 0.55 1.36
F -0.24 -2.38 -1.07
H -0.13 2.41 2.13
H 0.51 1.56 -1.22
F -2.07 -1.43 -1.67
C 0.57 1.59 2.18
C -0.77 -1.56 -1.99
H 1.35 1.62 2.93
H 1.89 -0.78 0.44
C 1.38 -0.64 1.40
F -0.71 -2.20 -3.16

Structure: C=C(C)[C@@H](O)/C=C\C(F)(F)F